# Bond strengths, calculated (isolated molecules, 298.15 K, ±0.5 kcal/mol)

## CSc1ccc(OC(C)=O)nc1

| bond | radicals formed | bond dissociation enthalpy (kcal/mol) |
| --- | --- | --- |
| C-H | CSc1c[c]c(OC(C)=O)nc1 + hydrogen atom ([H]) | 114.0 |
| C-H | CSc1[c]cc(OC(C)=O)nc1 + hydrogen atom ([H]) | 112.5 |
| C-H | CSc1[c]nc(OC(C)=O)cc1 + hydrogen atom ([H]) | 107.4 |
| C-H | [CH2]C(=O)Oc1ccc(SC)cn1 + hydrogen atom ([H]) | 98.6 |
| C-O | CSc1cc[c]nc1 + CC([O])=O | 98.5 |
| C-H | [CH2]Sc1ccc(OC(C)=O)nc1 + hydrogen atom ([H]) | 94.2 |
| C-C | CSc1ccc(O[C]=O)nc1 + methyl radical ([CH3]) | 92.4 |
| C-S | C[S] + CC(=O)Oc1cc[c]cn1 | 87.1 |
| C-O | CSc1ccc([O])nc1 + acetyl radical (C[C]=O) | 75.3 |
| C-S | methyl radical ([CH3]) + CC(=O)Oc1ccc([S])cn1 | 67.0 |

## CSc1ccc(SC)nc1

| bond | radicals formed | bond dissociation enthalpy (kcal/mol) |
| --- | --- | --- |
| C-H | CSc1c[c]c(SC)nc1 + hydrogen atom ([H]) | 113.1 |
| C-H | CSc1[c]cc(SC)nc1 + hydrogen atom ([H]) | 111.8 |
| C-H | CSc1[c]nc(SC)cc1 + hydrogen atom ([H]) | 106.6 |
| C-H | [CH2]Sc1ccc(SC)cn1 + hydrogen atom ([H]) | 94.7 |
| C-H | [CH2]Sc1ccc(SC)nc1 + hydrogen atom ([H]) | 93.7 |
| C-S | C[S] + CSc1cc[c]cn1 | 86.8 |
| C-S | CSc1cc[c]nc1 + C[S] | 84.5 |
| C-S | CSc1ccc([S])nc1 + methyl radical ([CH3]) | 71.3 |
| C-S | methyl radical ([CH3]) + CSc1ccc([S])cn1 | 64.9 |

## CSc1ccc([N+](=O)[O-])nc1

| bond | radicals formed | bond dissociation enthalpy (kcal/mol) |
| --- | --- | --- |
| C-H | CSc1c[c]c([N+](=O)[O-])nc1 + hydrogen atom ([H]) | 115.1 |
| C-H | CSc1[c]cc([N+](=O)[O-])nc1 + hydrogen atom ([H]) | 112.7 |
| C-H | CSc1[c]nc([N+](=O)[O-])cc1 + hydrogen atom ([H]) | 107.6 |
| C-H | [CH2]Sc1ccc([N+](=O)[O-])nc1 + hydrogen atom ([H]) | 95.0 |
| C-S | C[S] + O=[N+]([O-])c1cc[c]cn1 | 88.1 |
| C-S | methyl radical ([CH3]) + O=[N+]([O-])c1ccc([S])cn1 | 70.1 |
| C-N | CSc1cc[c]nc1 + O=[N+][O-] | 67.4 |

## Cc1ccc(-c2ccccc2)nc1

| bond | radicals formed | bond dissociation enthalpy (kcal/mol) |
| --- | --- | --- |
| C-C | Cc1cc[c]nc1 + phenyl radical ([c]1ccccc1) | 114.1 |
| C-H | Cc1ccc(-c2cc[c]cc2)nc1 + hydrogen atom ([H]) | 112.8 |
| C-H | Cc1ccc(-c2c[c]ccc2)nc1 + hydrogen atom ([H]) | 112.4 |
| C-H | Cc1[c]cc(-c2ccccc2)nc1 + hydrogen atom ([H]) | 111.6 |
| C-H | Cc1c[c]c(-c2ccccc2)nc1 + hydrogen atom ([H]) | 111.4 |
| C-H | Cc1ccc(-c2[c]cccc2)nc1 + hydrogen atom ([H]) | 111.3 |
| C-H | Cc1[c]nc(-c2ccccc2)cc1 + hydrogen atom ([H]) | 106.3 |
| C-C | methyl radical ([CH3]) + [c]1ccc(-c2ccccc2)nc1 | 104.3 |
| C-H | [CH2]c1ccc(-c2ccccc2)nc1 + hydrogen atom ([H]) | 88.7 |